Bond lengths and angles of NC(=O)C(=C=O)CF (computed, gas phase, atoms numbered as in the SMILES, hydrogens last)

bond: length (Å)
N1-C2: 1.367
C2=O3: 1.217
C2-C4: 1.479
C4=C5: 1.329
C5=O6: 1.150
C4-C7: 1.486
C7-F8: 1.400

angle: value (degrees)
N1-C2-O3: 123.4
N1-C2-C4: 114.1
O3-C2-C4: 122.5
C2-C4-C5: 115.4
C2-C4-C7: 124.4
C5-C4-C7: 120.2
C4-C5-O6: 179.0
C4-C7-F8: 110.7